**Bond dissociation enthalpies (computed, isolated molecules, 298.15 K, machine-learned potential, ±0.02 eV)**

NC(=O)C1CCCS1

bond,radicals formed,bond dissociation enthalpy (eV)
N-H,[NH]C(=O)C1CCCS1 + hydrogen atom ([H]),4.881
C-N,amino radical ([NH2]) + O=[C]C1CCCS1,4.370
C-H,NC(=O)C1[CH]CCS1 + hydrogen atom ([H]),4.293
C-H,NC(=O)C1C[CH]CS1 + hydrogen atom ([H]),4.280
C-H,NC(=O)C1CC[CH]S1 + hydrogen atom ([H]),4.005
C-H,NC(=O)[C]1CCCS1 + hydrogen atom ([H]),3.690
C-C,N[C]=O + [CH]1CCCS1,3.469

NC(=O)C1CCc2nc(CCO)cnc21

bond,radicals formed,bond dissociation enthalpy (eV)
N-H,[NH]C(=O)C1CCc2nc(CCO)cnc21 + hydrogen atom ([H]),4.949
C-H,NC(=O)C1CCc2nc(CCO)[c]nc21 + hydrogen atom ([H]),4.712
O-H,NC(=O)C1CCc2nc(CC[O])cnc21 + hydrogen atom ([H]),4.630
C-C,NC(=O)C1CCc2n[c]cnc21 + [CH2]CO,4.469
C-N,amino radical ([NH2]) + O=[C]C1CCc2nc(CCO)cnc21,4.437
C-H,NC(=O)C1[CH]Cc2nc(CCO)cnc21 + hydrogen atom ([H]),4.266
C-O,[CH2]Cc1cnc2c(n1)CCC2C(N)=O + hydroxyl radical ([OH]),4.189
C-H,NC(=O)C1CCc2nc(C[CH]O)cnc21 + hydrogen atom ([H]),4.071
C-H,NC(=O)C1CCc2nc([CH]CO)cnc21 + hydrogen atom ([H]),3.854
C-H,NC(=O)C1C[CH]c2nc(CCO)cnc21 + hydrogen atom ([H]),3.740
C-H,NC(=O)[C]1CCc2nc(CCO)cnc21 + hydrogen atom ([H]),3.514
C-C,[CH2]c1cnc2c(n1)CCC2C(N)=O + [CH2]O,3.350
C-C,N[C]=O + OCCc1cnc2c(n1)CC[CH]2,3.296